Computed reaction thermochemistry (gas phase, 298.15 K, from a machine-learned potential, ±0.6 kcal/mol)

| reaction | type | reaction enthalpy (kcal/mol) | Gibbs energy of reaction (kcal/mol) |
| --- | --- | --- | --- |
| C#CCC(C)(C)F + ClCl ⇌ C#CCC(C)(F)CCl + Cl | chlorination of a saturated carbon | -26.3 | -25.7 |
| C#CCC(C)(C)F + ClCl ⇌ C#CC(Cl)C(C)(C)F + Cl | chlorination of a saturated carbon | -24.5 | -23.9 |
| Cn1cncc1[N+](=O)[O-] + ClCl ⇌ Cn1cnc(Cl)c1[N+](=O)[O-] + Cl | chlorination of the aromatic ring | -24.9 | -24.3 |
| Cn1cncc1[N+](=O)[O-] + 3 [H][H] ⇌ Cn1cncc1N + 2 O | reduction of the nitro group with hydrogen | -109.8 | -107.6 |